Conformers, computed (isolated molecules, atoms numbered as in the SMILES, hydrogens last, ±0.1 kcal/mol)

CCOCC(C)(C)n1cc(CC)nn1

| conformer | shape | ΔE (kcal/mol) |
| --- | --- | --- |
| 1 | C1-C2-O3-C4 -178°; C2-O3-C4-C5 170°; O3-C4-C5-C6 179°; C4-C5-N8-C9 112°; C9-C10-C11-C12 -105° | 0.00 |
| 2 | C1-C2-O3-C4 178°; C2-O3-C4-C5 -172°; O3-C4-C5-C6 -56°; C4-C5-N8-C9 -90°; C9-C10-C11-C12 -108° | 0.13 |
| 3 | C1-C2-O3-C4 179°; C2-O3-C4-C5 -176°; O3-C4-C5-C6 -54°; C4-C5-N8-C9 -71°; C9-C10-C11-C12 -113° | 0.23 |
| 4 | C1-C2-O3-C4 -179°; C2-O3-C4-C5 177°; O3-C4-C5-C6 60°; C4-C5-N8-C9 -114°; C9-C10-C11-C12 -106° | 0.37 |

O=C(O[C@H]1CCc2ccnnc2C1)[C@H]1CCCCN1

| conformer | shape | ΔE (kcal/mol) |
| --- | --- | --- |
| 1 | O1-C2-O3-C4 1°; C2-O3-C4-C5 77°; O1-C2-C14-C15 -147°; C2 on C14 equatorial | 0.00 |
| 2 | O1-C2-O3-C4 0°; C2-O3-C4-C5 82°; O1-C2-C14-C15 -132°; C2 on C14 axial | 0.01 |
| 3 | O1-C2-O3-C4 -3°; C2-O3-C4-C5 158°; O1-C2-C14-C15 -150°; C2 on C14 equatorial | 0.43 |
| 4 | O1-C2-O3-C4 -3°; C2-O3-C4-C5 160°; O1-C2-C14-C15 13°; C2 on C14 equatorial | 1.18 |
| 5 | O1-C2-O3-C4 -2°; C2-O3-C4-C5 156°; O1-C2-C14-C15 -144°; C2 on C14 axial | 1.24 |